Calculated bond strengths (gas phase, 298.15 K, from a machine-learned potential, ±0.5 kcal/mol):

**C[Si](C)(C)CC(N)(S)C#N**

bond  radicals formed                                  bond dissociation enthalpy (kcal/mol)
C-S   C[Si](C)(C)C[C](N)C#N + sulfanyl radical, [SH]   54.6
C-N   C[Si](C)(C)C[C](S)C#N + amino radical, [NH2]     69.8
C-C   [CH2][Si](C)(C)C + N#C[C](N)S                    71.0
S-H   C[Si](C)(C)CC(N)([S])C#N + hydrogen atom, [H]    88.0
C-Si  C[Si](C)C + [CH2]C(N)(S)C#N                      91.7
C-Si  methyl radical, [CH3] + C[Si](C)CC(N)(S)C#N      93.2
C-H   C[Si](C)(C)[CH]C(N)(S)C#N + hydrogen atom, [H]   99.0
N-H   C[Si](C)(C)CC([NH])(S)C#N + hydrogen atom, [H]   100.8
C-H   [CH2][Si](C)(C)CC(N)(S)C#N + hydrogen atom, [H]  101.1
C-C   C[Si](C)(C)C[C](N)S + [C]#N                      104.8

**COC(=O)N1CCC(OC(C)=O)C1**

bond  radicals formed                                   bond dissociation enthalpy (kcal/mol)
C-O   methyl radical, [CH3] + CC(=O)OC1CCN(C([O])=O)C1  86.4
C-O   COC(=O)N1C[CH]CC1 + CC([O])=O                     89.6
C-H   COC(=O)N1[CH]C(OC(C)=O)CC1 + hydrogen atom, [H]   91.7
C-H   COC(=O)N1[CH]CC(OC(C)=O)C1 + hydrogen atom, [H]   92.9
C-C   COC(=O)N1CCC(O[C]=O)C1 + methyl radical, [CH3]    94.6
C-N   CO[C]=O + CC(=O)OC1CC[N]C1                        96.1
C-H   [CH2]C(=O)OC1CCN(C(=O)OC)C1 + hydrogen atom, [H]  98.5
C-H   [CH2]OC(=O)N1CCC(OC(C)=O)C1 + hydrogen atom, [H]  99.1
C-O   methoxy radical, C[O] + CC(=O)OC1CCN([C]=O)C1     99.2
C-H   COC(=O)N1CC[C](OC(C)=O)C1 + hydrogen atom, [H]    100.0
C-H   COC(=O)N1C[CH]C(OC(C)=O)C1 + hydrogen atom, [H]   100.2
C-O   COC(=O)N1CCC([O])C1 + acetyl radical, C[C]=O      100.5